Reaction thermochemistry (computed, isolated molecules, 298.15 K, machine-learned potential, ±0.03 eV):

reaction: reaction enthalpy (eV) | ΔG (eV)
CC(C)N1CCC(C2CC2)C1 + C (methane) -> CC (ethane) + CCN1CCC(C2CC2)C1: 0.196 | 0.150
CC(C)N1CCC(C2CC2)C1 + ClCl (chlorine) -> CC(CCl)N1CCC(C2CC2)C1 + Cl (hydrogen chloride): -1.216 | -1.196
CC(C)N1CCC(C2CC2)C1 + ClCl (chlorine) -> CC(C)N1CCC(C2CC2Cl)C1 + Cl (hydrogen chloride): -1.234 | -1.195
CC(C)N1CCC(C2CC2)C1 + [H][H] (hydrogen) -> CCCC1CCN(C(C)C)C1: -1.564 | -1.223
CC(C)N1CCC(C2CC2)C1 + [H][H] (hydrogen) -> CC(C)C1CCN(C(C)C)C1: -1.634 | -1.279
CC(C)N1CCC(CN)C1 + C (methane) -> CC1CCN(C(C)C)C1 + CN (methylamine): 0.209 | 0.122
CC(C)N1CCC(CN)C1 + ClCl (chlorine) -> CC(C)(Cl)N1CCC(CN)C1 + Cl (hydrogen chloride): -1.654 | -1.605
CC(C)N1CCC(CN)C1 + ClCl (chlorine) -> CC(CCl)N1CCC(CN)C1 + Cl (hydrogen chloride): -1.243 | -1.215
CC(C)N1CCC(Cc2ccccc2)C1 + ClCl (chlorine) -> CC(C)N1CCC(Cc2ccc(Cl)cc2)C1 + Cl (hydrogen chloride): -1.265 | -1.245
CC(C)N1CCC(Cc2ccccc2)C1 + ClCl (chlorine) -> CC(C)N1CCC(C(Cl)c2ccccc2)C1 + Cl (hydrogen chloride): -1.325 | -1.295
CC(C)N1CCC(Cc2ccccc2)C1 + O[N+](=O)[O-] (nitric acid) -> CC(C)N1CCC(Cc2ccccc2[N+](=O)[O-])C1 + O (water): -1.237 | -1.147
CC(C)N1CCC(Cc2ccccc2)C1 + C (methane) -> CC (ethane) + CCN1CCC(Cc2ccccc2)C1: 0.206 | 0.152
CC(C)N1CCC(Cc2ccccc2)C1 + ClCl (chlorine) -> CC(C)(Cl)N1CCC(Cc2ccccc2)C1 + Cl (hydrogen chloride): -1.658 | -1.619
CC(C)N1CCC(Cc2ccccc2)C1 + ClCl (chlorine) -> CC(C)N1CCC(Cc2cccc(Cl)c2)C1 + Cl (hydrogen chloride): -1.275 | -1.248
CC(C)N1CCC(Cc2ccccc2)C1 + O[N+](=O)[O-] (nitric acid) -> CC(C)N1CCC(Cc2cccc([N+](=O)[O-])c2)C1 + O (water): -1.352 | -1.277
CC(C)N1CCC(Cl)C1 -> CC(C)N1C=CCC1 + Cl (hydrogen chloride): 0.479 | 0.023
CC(C)N1CCC(Cl)C1 + ClCl (chlorine) -> CC(CCl)N1CCC(Cl)C1 + Cl (hydrogen chloride): -1.192 | -1.163
CC(C)N1CCC(Cl)C1 + O (water) -> CC(C)N1CCC(O)C1 + Cl (hydrogen chloride): 0.144 | 0.182
CC(C)N1CCC(Cl)C1 -> CC(C)N1CC=CC1 + Cl (hydrogen chloride): 0.639 | 0.195
CC(C)N1CCC(Cl)C1 + C (methane) -> CC (ethane) + CCN1CCC(Cl)C1: 0.201 | 0.153
CC(C)N1CCC(Cl)C1 + ClCl (chlorine) -> CC(C)N1CC(Cl)C(Cl)C1 + Cl (hydrogen chloride): -1.254 | -1.220
CC(C)N1CCC(N)C1 + ClCl (chlorine) -> CC(C)N1CCC(N)C1Cl + Cl (hydrogen chloride): -1.651 | -1.625
CC(C)N1CCC(N)C1 + ClCl (chlorine) -> CC(C)N1CC(N)CC1Cl + Cl (hydrogen chloride): -1.628 | -1.591
CC(C)N1CCC(N)C1 + C (methane) -> CC (ethane) + CCN1CCC(N)C1: 0.201 | 0.152
CC(C)N1CCC(S)C1 + ClCl (chlorine) -> CC(C)N1CC(S)C(Cl)C1 + Cl (hydrogen chloride): -1.288 | -1.261
CC(C)N1CCC(S)C1 + C (methane) -> CC (ethane) + CCN1CCC(S)C1: 0.203 | 0.152
CC(C)N1CCC(S)C1 + ClCl (chlorine) -> CC(C)N1CC(S)CC1Cl + Cl (hydrogen chloride): -1.536 | -1.510